Calculated forces (hartree/bohr, ±0.00018) and positions (bohr), a distorted molecule. Atoms in the order of the SMILES, hydrogens last

CC(=O)/C=C\C(=O)CC(N)=O:

Energy above the relaxed shape: 0.0172 hartree

{"atoms": ["C", "C", "O", "C", "C", "C", "O", "C", "C", "N", "O", "H", "H", "H", "H", "H", "H", "H", "H", "H"],
 "forces": [[0.0089, -0.0286, 0.0283], [-0.0474, 0.0407, -0.0506], [0.0359, -0.0365, 0.0431], [0.0279, 0.0244, -0.0073], [0.0105, -0.0137, 0.0135], [0.0013, -0.0018, 0.0232], [0.0, 0.0011, -0.0031], [-0.0029, -0.0145, -0.0016], [-0.0474, -0.0708, -0.0639], [0.0561, 0.0132, 0.0394], [0.0391, 0.0504, 0.045], [-0.0049, 0.001, -0.0035], [-0.0092, 0.0173, 0.0008], [-0.0016, 0.0004, -0.0196], [-0.0029, 0.001, -0.0054], [-0.0166, -0.0021, -0.0025], [0.0098, 0.0068, -0.0107], [-0.0031, 0.0056, 0.0023], [-0.0105, -0.0031, -0.0125], [-0.043, 0.0092, -0.0148]],
 "positions": [[1.843, 4.032, -4.128], [0.796, 1.817, -2.555], [2.043, 0.636, -1.159], [-2.019, 1.206, -2.926], [-3.147, -0.512, -1.537], [-1.789, -2.068, 0.39], [-1.414, -4.295, 0.001], [-1.287, -0.826, 2.997], [1.247, -1.457, 4.337], [1.984, -3.942, 3.988], [2.308, 0.05, 5.536], [3.845, 4.236, -3.662], [0.822, 5.685, -3.632], [1.571, 3.567, -6.06], [-3.04, 2.313, -4.288], [-5.069, -1.009, -1.796], [-2.83, -1.486, 4.286], [-1.344, 1.201, 2.807], [1.278, -5.048, 2.657], [3.847, -4.359, 4.65]]}